Calculated conformers (gas phase, atoms numbered as in the SMILES, hydrogens last, ±0.4 kJ/mol):

O=C(/C=C\c1ccco1)Cc1ccncc1:

{"conformer": "1", "shape": "O1-C2-C3-C4 -126°; C3-C4-C5-C6 -171°; O1-C2-C10-C11 41°; C2-C10-C11-C12 127°", "energy_above_the_lowest_kj_per_mol": 0.00}
{"conformer": "2", "shape": "O1-C2-C3-C4 141°; C3-C4-C5-C6 162°; O1-C2-C10-C11 140°; C2-C10-C11-C12 115°", "energy_above_the_lowest_kj_per_mol": 0.46}
{"conformer": "3", "shape": "O1-C2-C3-C4 127°; C3-C4-C5-C6 167°; O1-C2-C10-C11 88°; C2-C10-C11-C12 106°", "energy_above_the_lowest_kj_per_mol": 1.53}

CC(=O)Nc1nncn1C(C)=O:

{"conformer": "1", "shape": "C1-C2-N4-C5 0°; C2-N4-C5-N6 -1°; C8-N9-C10-C11 0°; hydrogen bond N4-H···O12 2.00 Å", "energy_above_the_lowest_kj_per_mol": 0.00}
{"conformer": "2", "shape": "C1-C2-N4-C5 -159°; C2-N4-C5-N6 112°; C8-N9-C10-C11 168°", "energy_above_the_lowest_kj_per_mol": 11.84}
{"conformer": "3", "shape": "C1-C2-N4-C5 171°; C2-N4-C5-N6 -126°; C8-N9-C10-C11 27°", "energy_above_the_lowest_kj_per_mol": 14.60}
{"conformer": "4", "shape": "C1-C2-N4-C5 -178°; C2-N4-C5-N6 6°; C8-N9-C10-C11 -2°; hydrogen bond N4-H···O12 1.95 Å", "energy_above_the_lowest_kj_per_mol": 16.54}
{"conformer": "5", "shape": "C1-C2-N4-C5 -2°; C2-N4-C5-N6 0°; C8-N9-C10-C11 -179°", "energy_above_the_lowest_kj_per_mol": 22.82}

NN[C@@]12[C@H](Cl)[C@@H](N)[C@@H]1N(CCC(N)=O)C[C@@H]2F:

{"conformer": "1", "shape": "H18-N1-N2-C3 -149°; N1-N2-C3-C4 -48°; C4-C6-N7-H23 -64°; C8-N9-C10-C11 -65°; N9-C10-C11-C12 -67°; hydrogen bond N13-H···N9 2.02 Å", "energy_above_the_lowest_kj_per_mol": 0.00}
{"conformer": "2", "shape": "H18-N1-N2-C3 90°; N1-N2-C3-C4 59°; C4-C6-N7-H23 -172°; C8-N9-C10-C11 -65°; N9-C10-C11-C12 -67°; hydrogen bond N13-H···N9 2.03 Å", "energy_above_the_lowest_kj_per_mol": 2.18}
{"conformer": "3", "shape": "H18-N1-N2-C3 -80°; N1-N2-C3-C4 69°; C4-C6-N7-H23 -83°; C8-N9-C10-C11 -70°; N9-C10-C11-C12 -72°; hydrogen bond N13-H···N9 2.07 Å", "energy_above_the_lowest_kj_per_mol": 2.65}
{"conformer": "4", "shape": "H18-N1-N2-C3 160°; N1-N2-C3-C4 70°; C4-C6-N7-H23 41°; C8-N9-C10-C11 -173°; N9-C10-C11-C12 67°; hydrogen bond N13-H···N9 2.05 Å", "energy_above_the_lowest_kj_per_mol": 6.39}
{"conformer": "5", "shape": "H18-N1-N2-C3 -29°; N1-N2-C3-C4 69°; C4-C6-N7-H23 46°; C8-N9-C10-C11 73°; N9-C10-C11-C12 65°", "energy_above_the_lowest_kj_per_mol": 15.09}

NN[C@]12[C@H](Cl)[C@@H](N)[C@@H]1N(CCC(N)=O)C[C@@H]2F:

{"conformer": "1", "shape": "H18-N1-N2-C3 148°; N1-N2-C3-C4 -88°; C4-C6-N7-H23 -77°; C8-N9-C10-C11 -67°; N9-C10-C11-C12 -178°", "energy_above_the_lowest_kj_per_mol": 0.00}
{"conformer": "2", "shape": "H18-N1-N2-C3 -69°; N1-N2-C3-C4 175°; C4-C6-N7-H23 -75°; C8-N9-C10-C11 -94°; N9-C10-C11-C12 65°; hydrogen bond N7-H···O14 2.07 Å", "energy_above_the_lowest_kj_per_mol": 1.02}
{"conformer": "3", "shape": "H18-N1-N2-C3 -36°; N1-N2-C3-C4 -91°; C4-C6-N7-H23 -78°; C8-N9-C10-C11 -177°; N9-C10-C11-C12 -177°", "energy_above_the_lowest_kj_per_mol": 1.18}
{"conformer": "4", "shape": "H18-N1-N2-C3 83°; N1-N2-C3-C4 -92°; C4-C6-N7-H23 -80°; C8-N9-C10-C11 38°; N9-C10-C11-C12 61°", "energy_above_the_lowest_kj_per_mol": 1.88}
{"conformer": "5", "shape": "H18-N1-N2-C3 83°; N1-N2-C3-C4 -92°; C4-C6-N7-H23 178°; C8-N9-C10-C11 -168°; N9-C10-C11-C12 67°", "energy_above_the_lowest_kj_per_mol": 3.63}

NC(=O)[C@@H]1CCC[C@H](S)C1:

{"conformer": "1", "shape": "H11-N1-C2-O3 177°; N1-C2-C4-C5 -123°; C7-C8-S9-H21 -65°; C2 on C4 equatorial; S9 on C8 equatorial", "energy_above_the_lowest_kj_per_mol": 0.00}
{"conformer": "2", "shape": "H11-N1-C2-O3 180°; N1-C2-C4-C5 -121°; C7-C8-S9-H21 58°; C2 on C4 equatorial; S9 on C8 equatorial", "energy_above_the_lowest_kj_per_mol": 1.98}
{"conformer": "3", "shape": "H11-N1-C2-O3 -4°; N1-C2-C4-C5 60°; C7-C8-S9-H21 178°; C2 on C4 equatorial; S9 on C8 equatorial", "energy_above_the_lowest_kj_per_mol": 6.55}

COC(CP(C)C)(OC)SC:

{"conformer": "1", "shape": "C1-O2-C3-C4 -172°; O2-C3-C4-P5 68°; C3-C4-P5-C6 179°; O2-C3-O8-C9 -169°; O2-C3-S10-C11 61°", "energy_above_the_lowest_kj_per_mol": 0.00}
{"conformer": "2", "shape": "C1-O2-C3-C4 176°; O2-C3-C4-P5 -65°; C3-C4-P5-C6 -169°; O2-C3-O8-C9 -59°; O2-C3-S10-C11 -98°", "energy_above_the_lowest_kj_per_mol": 3.13}
{"conformer": "3", "shape": "C1-O2-C3-C4 -172°; O2-C3-C4-P5 176°; C3-C4-P5-C6 -164°; O2-C3-O8-C9 -67°; O2-C3-S10-C11 -149°", "energy_above_the_lowest_kj_per_mol": 5.00}
{"conformer": "4", "shape": "C1-O2-C3-C4 71°; O2-C3-C4-P5 58°; C3-C4-P5-C6 -87°; O2-C3-O8-C9 52°; O2-C3-S10-C11 -171°", "energy_above_the_lowest_kj_per_mol": 5.64}
{"conformer": "5", "shape": "C1-O2-C3-C4 -62°; O2-C3-C4-P5 88°; C3-C4-P5-C6 -174°; O2-C3-O8-C9 61°; O2-C3-S10-C11 -27°", "energy_above_the_lowest_kj_per_mol": 5.69}